## Effects of one substituent, computed (isolated molecules, 298.15 K, machine-learned potential, ±2 kJ/mol)

### Bond dissociation enthalpy

substituent	molecule	product	bond dissociation enthalpy (kJ/mol)
benzyl	O=C(NCCc1ccccc1)OCCO	O=C(N[CH]Cc1ccccc1)OCCO + [H]	395.2
trifluoromethyl	O=C(NCC(F)(F)F)OCCO	O=C(N[CH]C(F)(F)F)OCCO + [H]	399.6
phenyl	O=C(NCc1ccccc1)OCCO	O=C(N[CH]c1ccccc1)OCCO + [H]	350.7
cyclopropyl	O=C(NCC1CC1)OCCO	O=C(N[CH]C1CC1)OCCO + [H]	389.5
acetoxy	CC(=O)OCNC(=O)OCCO	CC(=O)O[CH]NC(=O)OCCO + [H]	407.4
mercapto	O=C(NCS)OCCO	O=C(N[CH]S)OCCO + [H]	387.6
methoxycarbonyl	COC(=O)CNC(=O)OCCO	COC(=O)[CH]NC(=O)OCCO + [H]	357.7
vinyl	C=CCNC(=O)OCCO	C=C[CH]NC(=O)OCCO + [H]	342.9
isopropyl	CC(C)CNC(=O)OCCO	CC(C)[CH]NC(=O)OCCO + [H]	395.0
carboxy	O=C(O)CNC(=O)OCCO	O=C(O)[CH]NC(=O)OCCO + [H]	353.0
amino	NCNC(=O)OCCO	N[CH]NC(=O)OCCO + [H]	393.8
aminomethyl	NCCNC(=O)OCCO	NC[CH]NC(=O)OCCO + [H]	389.5
carbamoyl	NC(=O)CNC(=O)OCCO	NC(=O)[CH]NC(=O)OCCO + [H]	356.1
methyl	CCNC(=O)OCCO	C[CH]NC(=O)OCCO + [H]	396.1
hydroxy	O=C(NCO)OCCO	O=C(N[CH]O)OCCO + [H]	395.8
tert-butyl	CC(C)(C)CNC(=O)OCCO	CC(C)(C)[CH]NC(=O)OCCO + [H]	410.1
formyl	O=CCNC(=O)OCCO	O=C[CH]NC(=O)OCCO + [H]	336.3
hydroxymethyl	O=C(NCCO)OCCO	O=C(N[CH]CO)OCCO + [H]	394.4
chloro	O=C(NCCl)OCCO	O=C(N[CH]Cl)OCCO + [H]	403.9
methoxy	COCNC(=O)OCCO	CO[CH]NC(=O)OCCO + [H]	404.7
bromo	O=C(NCBr)OCCO	O=C(N[CH]Br)OCCO + [H]	405.0
nitro	O=C(NC[N+](=O)[O-])OCCO	O=C(N[CH][N+](=O)[O-])OCCO + [H]	373.8
acetamido	CC(=O)NCNC(=O)OCCO	CC(=O)N[CH]NC(=O)OCCO + [H]	400.7
dimethylamino	CN(C)CNC(=O)OCCO	CN(C)[CH]NC(=O)OCCO + [H]	396.5
ethyl	CCCNC(=O)OCCO	CC[CH]NC(=O)OCCO + [H]	394.0
cyano	N#CCNC(=O)OCCO	N#C[CH]NC(=O)OCCO + [H]	358.0
ethynyl	C#CCNC(=O)OCCO	C#C[CH]NC(=O)OCCO + [H]	345.1
H	CNC(=O)OCCO	[CH2]NC(=O)OCCO + [H]	394.9
methylsulfonyl	CS(=O)(=O)CNC(=O)OCCO	CS(=O)(=O)[CH]NC(=O)OCCO + [H]	397.3
fluoro	O=C(NCF)OCCO	O=C(N[CH]F)OCCO + [H]	413.8
methylthio	CSCNC(=O)OCCO	CS[CH]NC(=O)OCCO + [H]	387.8

substituent	molecule	product	bond dissociation enthalpy (kJ/mol)
2-thienyl	O=c1cc(-c2cccs2)[nH]c(=O)[nH]1	O=C1C=C(c2cccs2)NC(=O)[N]1 + [H]	506.6
dimethylamino	CN(C)c1cc(=O)[nH]c(=O)[nH]1	CN(C)C1=CC(=O)[N]C(=O)N1 + [H]	494.5
phenyl	O=c1cc(-c2ccccc2)[nH]c(=O)[nH]1	O=C1C=C(c2ccccc2)NC(=O)[N]1 + [H]	508.5
isopropyl	CC(C)c1cc(=O)[nH]c(=O)[nH]1	CC(C)C1=CC(=O)[N]C(=O)N1 + [H]	510.3
dihydroxyboryl	O=c1cc(B(O)O)[nH]c(=O)[nH]1	O=C1C=C(B(O)O)NC(=O)[N]1 + [H]	511.8
mercapto	O=c1cc(S)[nH]c(=O)[nH]1	O=C1C=C(S)NC(=O)[N]1 + [H]	509.4
oxiranyl	O=c1cc(C2CO2)[nH]c(=O)[nH]1	O=C1C=C(C2CO2)NC(=O)[N]1 + [H]	510.3
formyl	O=Cc1cc(=O)[nH]c(=O)[nH]1	O=CC1=CC(=O)[N]C(=O)N1 + [H]	514.1
bromo	O=c1cc(Br)[nH]c(=O)[nH]1	O=C1C=C(Br)NC(=O)[N]1 + [H]	512.2
fluoro	O=c1cc(F)[nH]c(=O)[nH]1	O=C1C=C(F)NC(=O)[N]1 + [H]	514.9
methylthio	CSc1cc(=O)[nH]c(=O)[nH]1	CSC1=CC(=O)[N]C(=O)N1 + [H]	508.4
nitro	O=c1cc([N+](=O)[O-])[nH]c(=O)[nH]1	O=C1C=C([N+](=O)[O-])NC(=O)[N]1 + [H]	517.5
trifluoromethoxy	O=c1cc(OC(F)(F)F)[nH]c(=O)[nH]1	O=C1C=C(OC(F)(F)F)NC(=O)[N]1 + [H]	512.7
aminomethyl	NCc1cc(=O)[nH]c(=O)[nH]1	NCC1=CC(=O)[N]C(=O)N1 + [H]	509.4
benzyl	O=c1cc(Cc2ccccc2)[nH]c(=O)[nH]1	O=C1C=C(Cc2ccccc2)NC(=O)[N]1 + [H]	509.3
allyl	C=CCc1cc(=O)[nH]c(=O)[nH]1	C=CCC1=CC(=O)[N]C(=O)N1 + [H]	509.9
methoxycarbonyl	COC(=O)c1cc(=O)[nH]c(=O)[nH]1	COC(=O)C1=CC(=O)[N]C(=O)N1 + [H]	513.1
difluoromethyl	O=c1cc(C(F)F)[nH]c(=O)[nH]1	O=C1C=C(C(F)F)NC(=O)[N]1 + [H]	513.5
acetoxy	CC(=O)Oc1cc(=O)[nH]c(=O)[nH]1	CC(=O)OC1=CC(=O)[N]C(=O)N1 + [H]	509.1
cyclobutyl	O=c1cc(C2CCC2)[nH]c(=O)[nH]1	O=C1C=C(C2CCC2)NC(=O)[N]1 + [H]	508.6
methoxy	COc1cc(=O)[nH]c(=O)[nH]1	COC1=CC(=O)[N]C(=O)N1 + [H]	509.4
4-methoxyphenyl	COc1ccc(-c2cc(=O)[nH]c(=O)[nH]2)cc1	COc1ccc(C2=CC(=O)[N]C(=O)N2)cc1 + [H]	507.4
H	O=c1cc[nH]c(=O)[nH]1	O=C1C=CNC(=O)[N]1 + [H]	512.1
4-aminophenyl	Nc1ccc(-c2cc(=O)[nH]c(=O)[nH]2)cc1	Nc1ccc(C2=CC(=O)[N]C(=O)N2)cc1 + [H]	506.6
tert-butyl	CC(C)(C)c1cc(=O)[nH]c(=O)[nH]1	CC(C)(C)C1=CC(=O)[N]C(=O)N1 + [H]	510.0
methylsulfonyl	CS(=O)(=O)c1cc(=O)[nH]c(=O)[nH]1	CS(=O)(=O)C1=CC(=O)[N]C(=O)N1 + [H]	513.1
4-(trifluoromethyl)phenyl	O=c1cc(-c2ccc(C(F)(F)F)cc2)[nH]c(=O)[nH]1	O=C1C=C(c2ccc(C(F)(F)F)cc2)NC(=O)[N]1 + [H]	509.6
4-fluorophenyl	O=c1cc(-c2ccc(F)cc2)[nH]c(=O)[nH]1	O=C1C=C(c2ccc(F)cc2)NC(=O)[N]1 + [H]	508.7
isopropenyl	C=C(C)c1cc(=O)[nH]c(=O)[nH]1	C=C(C)C1=CC(=O)[N]C(=O)N1 + [H]	508.4
trimethylsilyl	C[Si](C)(C)c1cc(=O)[nH]c(=O)[nH]1	C[Si](C)(C)C1=CC(=O)[N]C(=O)N1 + [H]	509.5
cyano	N#Cc1cc(=O)[nH]c(=O)[nH]1	N#CC1=CC(=O)[N]C(=O)N1 + [H]	514.4
hydroxy	O=c1cc(O)[nH]c(=O)[nH]1	O=C1C=C(O)NC(=O)[N]1 + [H]	510.3
dimethylphosphino	CP(C)c1cc(=O)[nH]c(=O)[nH]1	CP(C)C1=CC(=O)[N]C(=O)N1 + [H]	509.1
carboxy	O=C(O)c1cc(=O)[nH]c(=O)[nH]1	O=C1C=C(C(=O)O)NC(=O)[N]1 + [H]	513.7
2-furyl	O=c1cc(-c2ccco2)[nH]c(=O)[nH]1	O=C1C=C(c2ccco2)NC(=O)[N]1 + [H]	509.8
methylsulfinyl	CS(=O)c1cc(=O)[nH]c(=O)[nH]1	CS(=O)C1=CC(=O)[N]C(=O)N1 + [H]	512.9
ethynyl	C#Cc1cc(=O)[nH]c(=O)[nH]1	C#CC1=CC(=O)[N]C(=O)N1 + [H]	511.6
acetamido	CC(=O)Nc1cc(=O)[nH]c(=O)[nH]1	CC(=O)NC1=CC(=O)[N]C(=O)N1 + [H]	508.9
propynyl	CC#Cc1cc(=O)[nH]c(=O)[nH]1	CC#CC1=CC(=O)[N]C(=O)N1 + [H]	510.5
methoxymethyl	COCc1cc(=O)[nH]c(=O)[nH]1	COCC1=CC(=O)[N]C(=O)N1 + [H]	510.6

### Proton affinity

substituent	molecule	product	proton affinity (kJ/mol)
methoxy	COc1cc(C(=O)O)n[nH]1	COc1cc(C(=O)O)[nH+][nH]1	900.4
aminomethyl	NCc1cc(C(=O)O)n[nH]1	NCc1cc(C(=O)O)[nH+][nH]1	913.7
carbamoyl	NC(=O)c1cc(C(=O)O)n[nH]1	NC(=O)c1cc(C(=O)O)[nH+][nH]1	869.7
methylthio	CSc1cc(C(=O)O)n[nH]1	CSc1cc(C(=O)O)[nH+][nH]1	896.1
bromo	O=C(O)c1cc(Br)[nH]n1	O=C(O)c1cc(Br)[nH][nH+]1	865.3
cyclopropyl	O=C(O)c1cc(C2CC2)[nH]n1	O=C(O)c1cc(C2CC2)[nH][nH+]1	907.9
methoxycarbonyl	COC(=O)c1cc(C(=O)O)n[nH]1	COC(=O)c1cc(C(=O)O)[nH+][nH]1	870.2
H	O=C(O)c1cc[nH]n1	O=C(O)c1cc[nH][nH+]1	875.0
methyl	Cc1cc(C(=O)O)n[nH]1	Cc1cc(C(=O)O)[nH+][nH]1	895.0
hydroxymethyl	O=C(O)c1cc(CO)[nH]n1	O=C(O)c1cc(CO)[nH][nH+]1	904.3
methylsulfonyl	CS(=O)(=O)c1cc(C(=O)O)n[nH]1	CS(=O)(=O)c1cc(C(=O)O)[nH+][nH]1	849.7
hydroxy	O=C(O)c1cc(O)[nH]n1	O=C(O)c1cc(O)[nH][nH+]1	888.5
ethynyl	C#Cc1cc(C(=O)O)n[nH]1	C#Cc1cc(C(=O)O)[nH+][nH]1	873.2
tert-butyl	CC(C)(C)c1cc(C(=O)O)n[nH]1	CC(C)(C)c1cc(C(=O)O)[nH+][nH]1	908.7
phenyl	O=C(O)c1cc(-c2ccccc2)[nH]n1	O=C(O)c1cc(-c2ccccc2)[nH][nH+]1	901.6
ethyl	CCc1cc(C(=O)O)n[nH]1	CCc1cc(C(=O)O)[nH+][nH]1	899.5
chloro	O=C(O)c1cc(Cl)[nH]n1	O=C(O)c1cc(Cl)[nH][nH+]1	862.0